Enthalpies of isomers (calculated, gas phase, 298.15 K, ±0.2 kcal/mol)

**C4H10N2O2Si**

{"isomer": "NCCC(=O)O/N=C/[SiH3]", "delta_h_relative_to_the_lowest_isomer_listed_kcal_per_mol": 0.3}
{"isomer": "NCCC(=O)O/N=C\\[SiH3]", "delta_h_relative_to_the_lowest_isomer_listed_kcal_per_mol": 0.0}

**C17H28N2O3S**

{"isomer": "COC(=O)S[C@]12CC[C@@H](CC(=O)[C@H]3CCNCN3)CC[C@@H]1CC2", "delta_h_relative_to_the_lowest_isomer_listed_kcal_per_mol": 3.7}
{"isomer": "COC(=O)S[C@]12CC[C@H](CC(=O)[C@H]3CCNCN3)CC[C@@H]1CC2", "delta_h_relative_to_the_lowest_isomer_listed_kcal_per_mol": 1.6}
{"isomer": "COC(=O)S[C@]12CC[C@H](CC(=O)[C@@H]3CCNCN3)CC[C@@H]1CC2", "delta_h_relative_to_the_lowest_isomer_listed_kcal_per_mol": 0.0}
{"isomer": "COC(=O)S[C@]12CC[C@H](CC(=O)[C@@H]3CCNCN3)CC[C@H]1CC2", "delta_h_relative_to_the_lowest_isomer_listed_kcal_per_mol": 1.0}

**C7H15NO2S**

{"isomer": "C/N=C(/CC(C)C)S(C)(=O)=O", "delta_h_relative_to_the_lowest_isomer_listed_kcal_per_mol": 3.8}
{"isomer": "C/N=C(\\CC(C)C)S(C)(=O)=O", "delta_h_relative_to_the_lowest_isomer_listed_kcal_per_mol": 0.0}